**Computed conformers of C=C(C(C)C)[C@]1(C)CCCOC1 (isolated molecules, atoms numbered as in the SMILES, hydrogens last, from a machine-learned potential, ±0.004 eV)**

conformer	shape	energy above the lowest (eV)
1	C1-C2-C3-C4 78°; C1-C2-C6-C7 107°; C2 on C6 axial; C7 on C6 equatorial	0.000
2	C1-C2-C3-C4 59°; C1-C2-C6-C7 -117°; C2 on C6 equatorial; C7 on C6 axial	0.010
3	C1-C2-C3-C4 -18°; C1-C2-C6-C7 -81°; C2 on C6 equatorial; C7 on C6 axial	0.090
4	C1-C2-C3-C4 -103°; C1-C2-C6-C7 -162°; C2 on C6 equatorial; C7 on C6 axial	0.099
5	C1-C2-C3-C4 12°; C1-C2-C6-C7 -147°; C2 on C6 axial; C7 on C6 equatorial	0.107